## Enthalpies of homolysis, computed (gas phase, 298.15 K, ±0.019 eV)

### COC(C)=NCCl

bond: radicals formed | enthalpy of homolysis (eV)
C-Cl: [CH2]N=C(C)OC + [Cl] | 3.214
C-O: [CH3] + CC([O])=NCCl | 3.255
C-N: COC(C)=[N] + [CH2]Cl | 3.436
C-H: COC(C)=N[CH]Cl + [H] | 3.803
C-H: [CH2]C(=NCCl)OC + [H] | 4.169
C-C: CO[C]=NCCl + [CH3] | 4.191
C-O: C[O] + C[C]=NCCl | 4.273
C-H: [CH2]OC(C)=NCCl + [H] | 4.318

### O=C(O)OCB(O)O

C-O: [O]C(=O)O + [CH2]B(O)O | 3.683
C-H: O=C(O)O[CH]B(O)O + [H] | 4.009
C-O: O=[C]O + [O]CB(O)O | 4.304
C-B: [CH2]OC(=O)O + O[B]O | 4.483
O-H: [O]C(=O)OCB(O)O + [H] | 4.777
C-O: O=[C]OCB(O)O + [OH] | 4.899
O-H: [O]B(O)COC(=O)O + [H] | 5.092
B-O: O=C(O)OC[B]O + [OH] | 6.553

### C#CC(C)CBr

C-Br: C#CC([CH2])C + [Br] | 3.119
C-C: C#C[CH]C + [CH2]Br | 3.362
C-C: C#C[CH]CBr + [CH3] | 3.376
C-H: C#C[C](C)CBr + [H] | 3.711
C-H: C#CC(C)[CH]Br + [H] | 4.332
C-H: C#CC([CH2])CBr + [H] | 4.469
C-C: [C]#C + C[CH]CBr | 5.188
C-H: [C]#CC(C)CBr + [H] | 5.783

### CC#CCC1CC1

C-H: CC#C[CH]C1CC1 + [H] | 3.734
C-C: [CH2]C#CC + [CH]1CC1 | 3.773
C-H: [CH2]C#CCC1CC1 + [H] | 3.933
C-H: CC#CC[C]1CC1 + [H] | 4.635
C-H: CC#CCC1[CH]C1 + [H] | 4.720
C-C: [C]#CC + [CH2]C1CC1 | 5.261
C-C: [CH3] + [C]#CCC1CC1 | 5.429

### CSc1ccc(F)s1

C-S: [CH3] + Fc1ccc([S])s1 | 2.643
C-S: C[S] + Fc1cc[c]s1 | 3.964
C-H: [CH2]Sc1ccc(F)s1 + [H] | 4.118
C-H: CSc1[c]cc(F)s1 + [H] | 5.029
C-H: CSc1c[c]c(F)s1 + [H] | 5.096
C-F: CSc1cc[c]s1 + [F] | 5.342

### Nc1cc(N)[nH]n1

N-H: [NH]c1cc(N)n[nH]1 + [H] | 3.596
N-H: NC1=CC(N)=N[N]1 + [H] | 3.638
N-H: [NH]c1cc(N)[nH]n1 + [H] | 3.881
C-N: Nc1c[c][nH]n1 + [NH2] | 4.704
C-N: [NH2] + Nc1c[c]n[nH]1 | 4.706
C-H: Nc1[c]c(N)[nH]n1 + [H] | 5.232

### C1CC(C2CO2)C1

C-H: C1C[C](C2CO2)C1 + [H] | 4.218
C-C: [CH]1CCC1 + [CH]1CO1 | 4.233
C-H: [CH]1CC(C2CO2)C1 + [H] | 4.351
C-H: [CH]1CCC1C1CO1 + [H] | 4.385
C-H: C1CC([C]2CO2)C1 + [H] | 4.423
C-H: [CH]1OC1C1CCC1 + [H] | 4.504

### C#CC1CCC1=O

C-H: C#C[C]1CCC1=O + [H] | 3.604
C-H: C#CC1C[CH]C1=O + [H] | 4.061
C-H: C#CC1[CH]CC1=O + [H] | 4.432
C-C: [C]#C + O=C1[CH]CC1 | 5.084
C-H: [C]#CC1CCC1=O + [H] | 5.782